# Reaction energies, calculated (gas phase, 298.15 K, machine-learned potential, ±0.6 kcal/mol)

reaction: reaction enthalpy (kcal/mol)
[N-]=[N+]=NC(=O)CCN + C (methane) = CC(=O)N=[N+]=[N-] + CCN (ethylamine): 3.9
[N-]=[N+]=NC(=O)CCN + ClCl (chlorine) = [N-]=[N+]=NC(=O)CC(N)Cl + Cl (hydrogen chloride): -33.3
CC(C)C1C=C1 + Br (hydrogen bromide) = CC(C)C1CC1Br: -40.9
CC(C)C1C=C1 + Cl (hydrogen chloride) = CC(C)C1CC1Cl: -39.1
CNC(O)C(C)C1CC1 + [H][H] (hydrogen) = CNC(O)C(C)C(C)C: -35.0
CNC(O)C(C)C1CC1 + [H][H] (hydrogen) = CCCC(C)C(O)NC: -34.4
COCCN(C)[N+](=O)[O-] + C (methane) = CCN(C)[N+](=O)[O-] + COC (dimethyl ether): 5.9
COCCN(C)[N+](=O)[O-] + ClCl (chlorine) = CN(CCOCCl)[N+](=O)[O-] + Cl (hydrogen chloride): -31.6